Reaction enthalpies from bond strengths (computed, isolated molecules, 298.15 K, bond dissociation enthalpies in kcal/mol, from a machine-learned potential, ±0.5 kcal/mol)

CC(C)(CN)C1CC1 + water, O → CC(C)(CO)C1CC1 + ammonia, N
Broken: C-N in CC(C)(CN)C1CC1 86.7, O-H in water, O 118.6
Formed: C-O in CC(C)(CO)C1CC1 95.9, N-H in ammonia, N 107.2
ΔH = 205.3 - 203.1 = 2.2 kcal/mol